# Computed geometry (isolated molecules, Å, at the energy minimum)

20
C5H10N2O2S
C -0.4684 0.1144 -0.2785
O -0.6255 0.9953 -1.1109
N -0.9443 -1.1371 -0.4137
C 1.8124 0.5040 0.6847
H -3.1444 0.4547 -1.5633
C -1.7987 -1.4659 -1.5187
H -1.3595 -1.0771 -2.4317
H -0.9007 -1.7075 0.4185
C 2.2232 1.6358 -0.2067
H 1.6221 1.6466 -1.1132
H -0.3921 -0.3859 2.7893
H -0.0246 1.3283 1.3748
H -1.8896 -2.5452 -1.5921
N 0.1218 -0.7091 1.9846
H 1.0305 -1.0424 2.2873
H 3.2821 1.5530 -0.4290
C 0.3188 0.3537 1.0189
H 2.0275 2.5775 0.3085
O 2.6062 -0.2700 1.1709
S -3.4968 -0.8231 -1.3798

Structure: CC(=O)[C@H](N)C(=O)NCS

31
C11H13N3O4
O 3.2012 -1.3254 -3.3435
H -0.9790 0.3254 4.7071
C 0.5298 -0.4357 -1.4438
C -2.0499 1.2963 3.1342
C 1.2192 -0.6391 -4.4743
N 0.7145 -1.0637 -0.2714
O -0.5507 -0.3191 -2.0049
C -0.3956 -1.6097 0.4835
H -0.0285 -1.3916 3.1719
O -3.3492 3.1514 3.5629
H 1.6390 -0.9708 0.1250
H 3.6963 -0.4132 -1.5436
H 1.5627 1.1311 -2.3918
H -1.1423 -1.9405 -0.2360
C -2.3854 1.3465 1.7890
C -0.9986 -0.6002 1.4281
H -3.0498 2.1177 1.4331
O -2.3009 2.2379 5.2236
C 2.1690 -0.6932 -3.3176
C -1.2083 0.3268 3.6536
H 1.5051 -1.3809 -5.2129
H 3.2535 1.0405 -0.9187
H 1.2734 0.3563 -4.9184
C -1.8535 0.3898 0.9368
H 0.1957 -0.7793 -4.1349
H -0.0390 -2.4761 1.0377
C -0.6852 -0.6233 2.7855
N 2.9327 0.1073 -1.1247
H -2.0908 0.4059 -0.1182
C 1.8243 0.1237 -2.0603
N -2.6096 2.3052 4.0427

Structure: CC(=O)[C@H](N)C(=O)NCc1ccc([N+](=O)[O-])cc1

25
C7H13FN2O2
C 0.5492 0.0803 0.2179
C -2.0669 0.6456 -1.0123
H 2.8263 -0.6106 3.6323
H 1.2934 0.3373 -1.7267
N 0.2024 -1.4170 -1.7047
N 0.9822 -1.0402 0.8182
C 0.3579 -0.0268 -1.2952
O -2.3198 -0.4561 -0.5682
C 2.6623 -0.6307 2.5555
H -3.1141 2.3251 -1.8400
H 0.5585 -0.4030 2.7336
H 2.8645 0.3501 2.1294
H 0.3615 -1.5155 -2.6972
C -0.7545 0.9333 -1.7100
O 0.3432 1.1329 0.8094
C 1.2570 -1.0735 2.2336
H -0.7454 -1.7117 -1.5050
F 3.5680 -1.5303 2.0059
C -3.0289 1.7919 -0.8934
H -0.4621 1.9605 -1.4971
H -2.6257 2.4920 -0.1600
H 1.1193 -1.8443 0.2285
H -0.9265 0.8604 -2.7880
H -4.0005 1.4367 -0.5655
H 1.0986 -2.0864 2.5991

Structure: CC(=O)C[C@H](N)C(=O)NCCF

26
C6H13BN2O4
H 0.7863 0.0352 -2.6775
C 1.4794 -1.3473 2.7407
H -3.2767 0.9015 -1.8941
H 3.1516 -0.4430 1.7542
H 0.8946 -1.3355 0.6642
H -0.9236 2.1853 -2.2320
C -0.2386 0.9573 -0.7000
C 0.4811 -1.0724 1.6375
O 0.1146 -0.3183 -3.2860
H 1.0582 1.0065 1.5451
H 3.1456 -2.1936 1.7261
H -0.3464 0.6905 2.5696
O -2.2282 -0.2402 -3.5789
H -0.4204 -1.6528 1.8261
N -2.6268 1.3397 -1.2569
C -1.2653 1.2460 -1.7786
B -1.0962 0.1630 -2.9377
H 3.5608 -1.3533 3.2392
O 0.9610 0.8713 -0.9783
N -0.7202 0.7867 0.5370
H -2.9139 2.3000 -1.1399
O 1.1120 -1.5311 3.8810
C 0.1434 0.4217 1.6362
C 2.9334 -1.3272 2.3542
H -1.7264 0.7932 0.6146
H -2.0393 -0.8832 -4.2659

Structure: CC(=O)CCNC(=O)[C@H](N)B(O)O

28
C8H14N2O4
H -0.3589 -1.5963 0.7219
H 2.3925 -1.8845 -0.2436
C 0.9084 -0.0309 0.8144
H 1.8290 -2.0951 -2.6142
O 1.9369 0.5211 0.4423
C 1.3465 -2.0207 -0.5104
N -1.3559 0.0116 1.7961
H 0.1197 -1.7207 -4.5443
C -0.7119 2.8758 2.7045
O -0.7945 4.1965 2.4544
C -0.6037 -1.3430 -3.8216
C 1.1327 -1.5783 -1.9474
H 1.3523 -0.5128 -2.0467
H -1.8641 0.2892 2.6249
H -1.6057 -1.6531 -4.1003
H 0.9983 2.5016 1.5113
H 1.0847 -3.0699 -0.3988
H 0.3900 0.4363 2.7986
C -0.2707 -1.8478 -2.4424
C -0.0382 0.6348 1.8138
O -1.1440 2.3826 3.7162
C -0.0270 2.1399 1.5909
N 0.5413 -1.2611 0.4196
O -1.0824 -2.4417 -1.7645
H -1.8905 0.3292 0.9962
H -0.5344 -0.2549 -3.8390
H -1.2344 4.5909 3.2181
H -0.5160 2.4016 0.6500

Structure: CC(=O)CCNC(=O)[C@H](N)CC(=O)O

23
C6H12N2O3
O 1.5284 1.3594 -1.1715
C 1.5478 1.9435 1.1479
H 1.4242 3.1712 -0.3019
H -3.6270 -1.6996 -0.0426
C 1.3978 0.9617 -0.0184
H 0.8842 -0.4884 1.2729
H -0.4965 -1.9936 -2.1274
C 0.9726 -1.3326 -0.6890
H 1.1312 -2.2995 -0.2185
H 2.5760 1.8535 1.5138
H -3.0984 -0.3519 -1.0782
C -2.9252 -1.3953 -0.8123
H -0.2773 1.8134 1.9945
C -1.5134 -1.5557 -0.3164
C -0.4112 -1.2698 -1.3119
O 1.3239 3.2415 0.6591
H -0.5748 -0.2869 -1.7595
O -1.2673 -1.8920 0.8226
H 0.9166 2.1204 3.0577
H 1.7250 -1.1862 -1.4608
N 0.6795 1.5846 2.2349
H -3.0786 -1.9852 -1.7159
N 1.1625 -0.3124 0.3209

Structure: CC(=O)CCNC(=O)[C@H](N)O